## Calculated conformers (gas phase, atoms numbered as in the SMILES, hydrogens last, ±0.4 kJ/mol)

### OCC/C=C(/B(O)O)C1CC1

| conformer | shape | relative energy (kJ/mol) |
| --- | --- | --- |
| 1 | H12-O1-C2-C3 55°; O1-C2-C3-C4 -63°; C2-C3-C4-C5 104°; C4-C5-B6-O7 176°; C5-B6-O7-H18 3° | 0.0 |
| 2 | H12-O1-C2-C3 180°; O1-C2-C3-C4 -176°; C2-C3-C4-C5 -118°; C4-C5-B6-O7 -3°; C5-B6-O7-H18 180° | 5.0 |
| 3 | H12-O1-C2-C3 175°; O1-C2-C3-C4 -63°; C2-C3-C4-C5 -122°; C4-C5-B6-O7 174°; C5-B6-O7-H18 3° | 6.9 |

### COc1ccc(C[C@H](O)OC)cc1

| conformer | shape | relative energy (kJ/mol) |
| --- | --- | --- |
| 1 | C1-O2-C3-C4 180°; C5-C6-C7-C8 82°; C6-C7-C8-O9 55°; C7-C8-O9-H22 -50°; C7-C8-O10-C11 -173° | 0.0 |
| 2 | C1-O2-C3-C4 180°; C5-C6-C7-C8 -97°; C6-C7-C8-O9 54°; C7-C8-O9-H22 -50°; C7-C8-O10-C11 -173° | 0.4 |
| 3 | C1-O2-C3-C4 -180°; C5-C6-C7-C8 -79°; C6-C7-C8-O9 -169°; C7-C8-O9-H22 -57°; C7-C8-O10-C11 -168° | 5.1 |
| 4 | C1-O2-C3-C4 180°; C5-C6-C7-C8 100°; C6-C7-C8-O9 -168°; C7-C8-O9-H22 -59°; C7-C8-O10-C11 -166° | 5.5 |

### NC(=O)[C@H]1N[C@H](CCO)CC[C@H]1S

| conformer | shape | relative energy (kJ/mol) |
| --- | --- | --- |
| 1 | H14-N1-C2-O3 169°; N1-C2-C4-N5 46°; N5-C6-C7-C8 64°; C6-C7-C8-O9 -67°; C7-C8-O9-H23 37°; C2 on C4 axial; C7 on C6 equatorial; S13 on C12 equatorial; hydrogen bond O9-H···N5 1.94 Å | 0.0 |
| 2 | H14-N1-C2-O3 178°; N1-C2-C4-N5 -158°; N5-C6-C7-C8 62°; C6-C7-C8-O9 53°; C7-C8-O9-H23 -74°; C2 on C4 axial; C7 on C6 equatorial; S13 on C12 equatorial; hydrogen bond O9-H···O3 2.05 Å | 2.9 |
| 3 | H14-N1-C2-O3 -172°; N1-C2-C4-N5 42°; N5-C6-C7-C8 56°; C6-C7-C8-O9 56°; C7-C8-O9-H23 -67°; C2 on C4 axial; C7 on C6 equatorial; S13 on C12 equatorial | 7.4 |
| 4 | H14-N1-C2-O3 174°; N1-C2-C4-N5 -149°; N5-C6-C7-C8 -65°; C6-C7-C8-O9 62°; C7-C8-O9-H23 -39°; C2 on C4 axial; C7 on C6 equatorial; S13 on C12 equatorial; hydrogen bond O9-H···N5 1.98 Å | 11.1 |
| 5 | H14-N1-C2-O3 161°; N1-C2-C4-N5 -11°; N5-C6-C7-C8 46°; C6-C7-C8-O9 51°; C7-C8-O9-H23 175°; C2 on C4 equatorial; C7 on C6 axial; S13 on C12 axial | 12.6 |

### NC(=O)[C@H]1N[C@H](CCO)CC[C@@H]1S

| conformer | shape | relative energy (kJ/mol) |
| --- | --- | --- |
| 1 | H14-N1-C2-O3 177°; N1-C2-C4-N5 30°; N5-C6-C7-C8 -74°; C6-C7-C8-O9 58°; C7-C8-O9-H23 71°; C2 on C4 axial; C7 on C6 equatorial; S13 on C12 axial; hydrogen bond N5-H···O9 2.17 Å | 0.0 |
| 2 | H14-N1-C2-O3 -3°; N1-C2-C4-N5 29°; N5-C6-C7-C8 61°; C6-C7-C8-O9 179°; C7-C8-O9-H23 -62°; C2 on C4 axial; C7 on C6 equatorial; S13 on C12 axial | 2.7 |
| 3 | H14-N1-C2-O3 168°; N1-C2-C4-N5 70°; N5-C6-C7-C8 49°; C6-C7-C8-O9 -86°; C7-C8-O9-H23 -150°; C2 on C4 equatorial; C7 on C6 axial; S13 on C12 equatorial; hydrogen bond N1-H···O9 2.18 Å | 7.7 |
| 4 | H14-N1-C2-O3 -1°; N1-C2-C4-N5 30°; N5-C6-C7-C8 180°; C6-C7-C8-O9 87°; C7-C8-O9-H23 -61°; C2 on C4 axial; C7 on C6 equatorial; S13 on C12 axial | 10.9 |
| 5 | H14-N1-C2-O3 2°; N1-C2-C4-N5 32°; N5-C6-C7-C8 -59°; C6-C7-C8-O9 -67°; C7-C8-O9-H23 -63°; C2 on C4 axial; C7 on C6 equatorial; S13 on C12 axial | 13.0 |

### NC(=O)[C@H]1N[C@@H](CCO)CC[C@H]1S

| conformer | shape | relative energy (kJ/mol) |
| --- | --- | --- |
| 1 | H14-N1-C2-O3 169°; N1-C2-C4-N5 29°; N5-C6-C7-C8 -52°; C6-C7-C8-O9 -51°; C7-C8-O9-H23 -66° | 0.0 |
| 2 | H14-N1-C2-O3 -177°; N1-C2-C4-N5 164°; N5-C6-C7-C8 75°; C6-C7-C8-O9 -63°; C7-C8-O9-H23 83°; hydrogen bond N5-H···O9 2.20 Å; hydrogen bond O9-H···O3 1.88 Å | 0.0 |
| 3 | H14-N1-C2-O3 -177°; N1-C2-C4-N5 -175°; N5-C6-C7-C8 51°; C6-C7-C8-O9 57°; C7-C8-O9-H23 -88°; hydrogen bond O9-H···O3 1.91 Å | 4.3 |
| 4 | H14-N1-C2-O3 9°; N1-C2-C4-N5 -137°; N5-C6-C7-C8 -64°; C6-C7-C8-O9 -61°; C7-C8-O9-H23 176°; C2 on C4 axial; C7 on C6 axial; S13 on C12 equatorial | 4.6 |
| 5 | H14-N1-C2-O3 170°; N1-C2-C4-N5 27°; N5-C6-C7-C8 -167°; C6-C7-C8-O9 61°; C7-C8-O9-H23 69° | 5.7 |

### NC(=O)[C@H]1N[C@@H](CCO)CC[C@@H]1S

| conformer | shape | relative energy (kJ/mol) |
| --- | --- | --- |
| 1 | H14-N1-C2-O3 9°; N1-C2-C4-N5 66°; N5-C6-C7-C8 -64°; C6-C7-C8-O9 67°; C7-C8-O9-H23 -43°; C2 on C4 equatorial; C7 on C6 equatorial; S13 on C12 equatorial; hydrogen bond O9-H···N5 1.97 Å | 0.0 |
| 2 | H14-N1-C2-O3 164°; N1-C2-C4-N5 47°; N5-C6-C7-C8 72°; C6-C7-C8-O9 -59°; C7-C8-O9-H23 -66°; C2 on C4 equatorial; C7 on C6 equatorial; S13 on C12 equatorial; hydrogen bond N5-H···O9 2.22 Å | 9.0 |
| 3 | H14-N1-C2-O3 7°; N1-C2-C4-N5 48°; N5-C6-C7-C8 -177°; C6-C7-C8-O9 56°; C7-C8-O9-H23 177°; C2 on C4 equatorial; C7 on C6 equatorial; S13 on C12 equatorial | 9.5 |
| 4 | H14-N1-C2-O3 -165°; N1-C2-C4-N5 -45°; N5-C6-C7-C8 -76°; C6-C7-C8-O9 63°; C7-C8-O9-H23 -179°; C2 on C4 equatorial; C7 on C6 equatorial; S13 on C12 equatorial; hydrogen bond N5-H···O9 2.10 Å | 10.5 |
| 5 | H14-N1-C2-O3 164°; N1-C2-C4-N5 47°; N5-C6-C7-C8 -175°; C6-C7-C8-O9 56°; C7-C8-O9-H23 66°; C2 on C4 equatorial; C7 on C6 equatorial; S13 on C12 equatorial | 11.0 |